Calculated electron affinities of radicals (isolated molecules, 298.15 K, from a machine-learned potential, ±3 kJ/mol)

| radical | anion | electron affinity (kJ/mol) |
| --- | --- | --- |
| CC(C)c1cc2ccc(C[O])cc2o1 | CC(C)c1cc2ccc(C[O-])cc2o1 | 207.1 |
| [CH2]S(=O)(=O)c1ccc2cc(C(C)C)oc2c1 | [CH2-]S(=O)(=O)c1ccc2cc(C(C)C)oc2c1 | 224.1 |